Calculated geometry (gas phase, Å, at the energy minimum)

36
C12H19F2N3
H 0.4804 -2.6387 -1.6766
H -2.8166 -1.0703 -1.9772
H -3.4919 -2.0255 -0.6670
H -0.6807 1.0808 1.5459
C -2.2096 -0.4039 -0.0258
H -3.0327 0.3101 0.0383
N 2.6663 0.1298 0.6751
N -1.5423 -2.5032 -1.2080
H -1.0631 0.7317 -1.4369
H 0.4078 -2.4123 0.8110
N 3.9777 0.5378 -1.4071
H 2.7023 -1.8817 0.2412
C -2.5907 -1.5138 -1.0033
H -2.5354 2.2844 0.3569
C -0.5202 1.4202 0.5169
H -1.4204 -3.0488 -0.3635
H 1.5896 0.9809 2.2186
C 2.1687 -1.2232 0.9247
H 1.0435 -0.2916 -1.1036
H 0.8936 3.0077 0.7079
H 0.1577 -0.8656 1.5610
H -2.0851 -0.8311 0.9750
C 0.9138 1.9634 0.3958
H -0.4245 -1.4283 -2.5705
F -1.2564 3.2102 -0.8416
C 0.6635 -1.3530 0.7261
C -0.9068 0.2827 -0.4489
H 2.7706 2.0303 1.4585
C 1.9943 1.2935 1.2552
H 2.4394 -1.5127 1.9419
C -0.2865 -1.8688 -1.5794
H 1.2359 1.9700 -0.6474
F -1.3087 3.4992 1.3242
C -1.4874 2.5738 0.3398
C 3.3603 0.3413 -0.4395
C 0.1935 -0.7751 -0.6176

Structure: N#CN1CC[C@H]2CNCC[C@H]2[C@H](C(F)F)CC1

36
C12H19F2N3
H -0.9089 0.1888 -0.8942
H 1.7843 -2.2928 -0.5533
H -1.2413 -1.3952 0.8900
H -1.0738 1.0866 2.6566
H 0.5341 2.0296 0.8211
C -1.5541 2.2647 0.3609
H -1.5969 3.0833 1.0809
H 1.3557 -2.6017 1.6087
H -2.4638 0.0137 2.6790
C -1.6375 0.3665 2.0625
C 1.4518 -1.2842 -2.4130
N -2.2294 1.1040 0.9455
H -0.7679 -1.4872 2.5690
C 0.0634 0.6864 -0.8241
C 1.0234 -0.2957 -0.1421
C -0.7583 -0.8350 1.6942
H 0.2100 2.8480 -0.6780
N -3.7946 -0.1950 -0.4989
C 0.5173 0.9257 -2.2666
C -3.0607 0.4166 0.1676
N 0.6163 -0.2850 -3.0647
H -2.1497 2.5565 -0.5026
C 0.7051 -0.5152 1.3501
F 1.5024 -1.5723 3.2970
C 1.5944 -1.5905 1.9363
H -0.3121 -0.6641 -3.2090
F 2.8989 -1.3482 1.6365
H 0.9935 0.3846 1.9005
H 1.4304 -2.1955 -3.0096
C 1.0622 -1.5857 -0.9658
H 2.4807 -0.9136 -2.4299
H 0.0791 -2.0679 -0.9476
H 2.0260 0.1453 -0.1802
H 1.5009 1.4075 -2.2571
H -0.1726 1.6125 -2.7601
C -0.1081 2.0046 -0.0596

Structure: N#CN1CC[C@H]2CNCC[C@@H]2[C@H](C(F)F)CC1

35
C10H15FN8O
H -4.9476 0.1841 0.2600
H -0.7071 1.1994 1.7766
H 3.1348 -4.0999 0.9238
C 2.4512 -3.3142 0.6159
O 0.3893 -1.0045 1.2152
C -2.1458 3.3854 -1.3582
H 2.8219 -0.1793 -0.4063
N 2.2102 -2.4002 1.7393
N -4.0091 1.8244 -0.7595
H -0.9759 -0.8667 -0.2755
N 0.1755 0.9275 -0.0802
F 2.2997 -0.1421 2.0118
N -2.1395 1.5449 0.3454
C 2.2419 -1.0811 -0.2366
N -1.0952 2.8545 -2.2381
N -2.9638 0.5734 0.8076
N 1.2236 -3.3404 3.8372
C 1.6557 -2.8869 2.8605
H -1.6806 4.0943 -0.6726
C -0.7455 1.6198 0.7762
H -2.9490 3.9035 -1.8833
C 0.0343 -0.5019 -0.0838
H 2.9511 -2.7521 -1.4429
H -1.5232 2.2963 -2.9667
H 4.0850 -2.1890 -0.2108
C -2.7763 2.2740 -0.5926
H 0.7147 -1.9879 -1.2425
C 1.7661 -1.1236 1.2350
H -0.6208 3.6180 -2.7026
C 3.0342 -2.3680 -0.4283
H 0.1171 1.2950 -1.0244
C -4.0701 0.7901 0.1197
H -0.4704 2.6706 0.8104
N 0.9958 -1.0431 -1.0083
H 1.5179 -3.7745 0.2785

Structure: N#CN1CC[C@H]2N[C@H](NCn3ncnc3CN)O[C@]21F

35
C10H15FN8O
N 0.0291 0.8644 2.2648
N 3.5709 1.5068 -2.2123
C 3.6118 1.3723 1.2681
F 1.1306 2.5207 0.3581
H 4.3189 0.5751 1.4835
N -2.4858 -1.1358 -0.5237
C -3.0522 -3.0460 0.0822
H -0.2615 1.8386 2.2441
H -2.4394 0.5976 1.5273
C 1.4437 0.7775 1.9370
H -2.2784 -1.3836 -3.8986
C -0.9111 -1.6737 -2.4073
H 3.0275 1.2364 3.3836
C -1.8504 -2.0319 -1.3050
C 1.4225 1.1575 0.4821
O 0.3918 0.4612 -0.0630
H -0.9191 -0.5125 -4.0863
C 2.6133 1.5903 2.4449
H -0.5359 -0.8528 1.2071
H -3.5368 -3.8402 0.6222
C -0.5336 0.2336 1.0833
H 4.1590 2.2799 1.0255
C -2.3716 0.3148 -0.4742
N 2.7720 0.9493 0.0916
H -1.7614 0.6153 -1.3179
N -3.2617 -1.7774 0.3824
H -0.5154 -2.6143 -2.7941
H -0.0789 -1.0998 -1.9982
N -1.8047 0.8001 0.7627
N -2.1962 -3.2599 -0.9500
C 3.1839 1.2730 -1.1435
H 1.7178 -0.2799 1.9679
H 2.3549 2.6424 2.5354
N -1.5877 -0.8374 -3.4008
H -3.3660 0.7385 -0.5792

Structure: N#CN1CC[C@H]2N[C@@H](NCn3ncnc3CN)O[C@@]21F

24
C8H10N2O3S
C 0.3203 -0.7182 -0.2358
C 1.8107 -0.9678 -0.0771
O -3.5598 -1.7412 1.2823
H -0.4495 1.9764 0.4824
N 1.5871 1.1319 -1.0008
C 0.2144 0.5908 -1.0459
O -1.6833 -2.8403 0.7095
H 3.4509 0.4770 -0.2834
C -2.2459 -1.8265 1.0152
C -1.5953 -0.4609 1.1522
C 2.4023 0.4293 -0.0014
S -2.3429 0.6311 -0.1345
H 2.0124 -1.5755 0.8001
H -0.1953 -1.5432 -0.7200
O -0.2081 -0.5210 1.0770
N 1.9412 3.5610 -1.4512
H -3.9339 -2.6212 1.1475
H -1.8340 -0.0554 2.1339
H -0.0561 0.3743 -2.0803
H 2.1853 -1.4786 -0.9632
C 1.7785 2.4316 -1.2233
H 2.2767 0.8620 0.9940
H -1.0598 2.3458 -1.1322
C -0.8158 1.5384 -0.4449

Structure: N#CN1CC[C@H]2O[C@H](C(=O)O)SC[C@H]21

24
C8H10N2O3S
H 0.1989 0.7531 -0.9626
H -0.8238 -0.6359 1.5366
H 0.2680 -1.6641 -1.1236
H -0.8946 2.7439 -0.0315
O 4.0941 -0.2690 -0.6829
S 1.6308 -1.7599 0.8920
C 2.1547 -0.0280 0.6217
H -1.1416 1.9047 1.5074
C -2.3556 1.1105 -0.1205
H -0.4050 -2.6934 0.1604
N -3.7796 -2.0623 0.0372
H 4.4324 -0.2638 -1.5877
C -1.0838 1.7773 0.4269
O 2.2391 0.3497 -1.7816
C 0.0808 -1.7421 -0.0530
C -0.0205 0.7495 0.1060
C 2.7943 0.0588 -0.7548
H -3.2119 1.2547 0.5360
C -2.9573 -1.2460 -0.0626
N -1.9976 -0.3310 -0.2093
H 2.9297 0.1357 1.3663
H -2.6119 1.4715 -1.1140
C -0.7110 -0.5584 0.4489
O 1.1715 0.9444 0.8447

Structure: N#CN1CC[C@H]2O[C@H](C(=O)O)SC[C@@H]21